Distorted molecules: calculated positions (Å) and forces (eV/Å, ±0.009); atoms in the order of the SMILES, hydrogens last

O=[N+]([O-])/C=C\C=C/C(F)(F)F:

Energy above the relaxed shape: 0.700 eV

atom	x (Å)	y (Å)	z (Å)	Fx (eV/Å)	Fy (eV/Å)	Fz (eV/Å)
O1	-2.918	0.112	-0.682	0.156	-1.780	0.657
N2	-2.755	-0.942	-0.017	0.016	1.844	0.499
O3	-3.650	-1.673	0.373	-0.217	-0.152	-0.460
C4	-1.444	-1.262	0.541	0.287	0.156	-1.586
C5	-0.286	-0.679	0.233	-0.894	2.472	-0.732
C6	-0.127	0.600	-0.531	-2.644	-1.255	0.674
C7	0.959	1.302	-0.584	4.434	-0.341	0.268
C8	2.281	0.792	0.020	-0.957	0.646	1.622
F9	2.192	0.593	1.348	-0.810	0.155	0.851
F10	2.730	-0.323	-0.428	0.068	-2.845	-1.758
F11	3.283	1.612	-0.115	0.799	2.153	-0.674
H12	-1.414	-2.185	1.037	-0.503	-0.908	0.812
H13	0.552	-1.057	0.738	1.030	-0.573	0.351
H14	-1.026	1.049	-0.933	0.097	-0.404	-0.219
H15	1.225	2.140	-1.184	-0.863	0.834	-0.306

CN(C)/C=C\OCC(F)(F)F:

Energy above the relaxed shape: 1.295 eV

atom	x (Å)	y (Å)	z (Å)	Fx (eV/Å)	Fy (eV/Å)	Fz (eV/Å)
C1	-1.659	0.543	-2.446	-0.059	-0.015	0.120
N2	-1.068	0.961	-1.188	-1.104	0.325	-0.807
C3	-1.807	0.465	-0.041	0.097	0.054	-0.162
C4	0.317	0.879	-1.166	-4.766	0.611	-3.827
C5	0.963	0.709	-0.115	11.139	-0.870	1.728
O6	0.812	0.612	1.178	-2.118	0.136	2.798
C7	1.649	-0.202	1.947	0.076	-0.130	-0.360
C8	1.284	-1.669	1.833	-0.019	-0.129	-0.011
F9	0.004	-1.884	2.138	0.025	0.014	-0.005
F10	2.033	-2.384	2.684	-0.015	0.074	-0.027
F11	1.493	-2.153	0.608	-0.017	0.048	0.035
H12	-1.111	0.985	-3.276	0.007	0.007	-0.008
H13	-1.656	-0.548	-2.567	-0.007	-0.033	-0.038
H14	-2.689	0.892	-2.492	-0.017	-0.020	-0.033
H15	-1.460	0.946	0.866	-0.036	0.014	0.025
H16	-1.703	-0.620	0.081	0.005	-0.064	0.019
H17	-2.859	0.699	-0.186	0.001	-0.008	0.011
H18	0.781	1.030	-2.131	0.223	-0.050	0.354
H19	2.241	0.743	-0.344	-3.338	-0.102	0.411
H20	2.700	-0.096	1.667	-0.005	0.061	-0.149
H21	1.522	0.082	2.988	-0.071	0.076	-0.077

CC#C[C@H]1CCC=C1c1ccc(C)cc1:

Energy above the relaxed shape: 0.162 eV

atom	x (Å)	y (Å)	z (Å)	Fx (eV/Å)	Fy (eV/Å)	Fz (eV/Å)
C1	-2.541	3.596	-0.173	0.012	0.000	-0.003
C2	-2.266	2.190	-0.457	0.009	0.004	0.004
C3	-2.029	1.029	-0.685	0.009	-0.008	0.016
C4	-1.724	-0.375	-0.987	-0.073	0.059	-0.023
C5	-2.215	-0.791	-2.391	-1.964	1.176	-0.642
C6	-1.019	-0.527	-3.315	-0.060	0.050	-0.019
C7	0.148	-0.664	-2.378	-0.038	-0.010	-0.014
C8	-0.219	-0.601	-1.090	-0.003	0.009	0.018
C9	0.645	-0.672	0.093	0.015	-0.020	0.004
C10	1.957	-1.160	0.006	-0.013	0.002	-0.019
C11	2.768	-1.230	1.125	-0.001	-0.002	-0.018
C12	2.306	-0.821	2.380	0.014	0.000	0.016
C13	3.200	-0.889	3.584	-0.003	0.022	0.005
C14	1.002	-0.347	2.470	-0.011	0.014	0.013
C15	0.182	-0.274	1.348	-0.016	-0.002	-0.023
H16	-3.292	3.693	0.608	-0.008	0.001	0.007
H17	-1.638	4.105	0.159	-0.006	-0.007	-0.002
H18	-2.909	4.105	-1.062	-0.004	0.005	-0.005
H19	-2.167	-1.003	-0.213	-0.010	-0.005	-0.002
H20	-3.211	-0.211	-2.712	2.209	-1.312	0.715
H21	-2.424	-1.861	-2.377	-0.084	0.046	-0.025
H22	-1.052	0.482	-3.734	0.009	0.006	-0.009
H23	-0.979	-1.223	-4.152	-0.002	-0.006	-0.002
H24	1.169	-0.747	-2.723	0.011	-0.002	-0.004
H25	2.336	-1.505	-0.947	-0.002	0.004	0.015
H26	3.774	-1.618	1.030	0.003	-0.001	0.003
H27	3.670	-1.868	3.669	0.003	-0.012	0.004
H28	3.998	-0.148	3.519	-0.005	-0.005	-0.001
H29	2.641	-0.699	4.499	0.004	-0.006	-0.007
H30	0.617	-0.027	3.430	0.005	-0.007	-0.007
H31	-0.822	0.114	1.450	-0.002	0.004	0.006

CS(=O)(=O)[C@H](O)/C=C\C(=O)S:

Energy above the relaxed shape: 0.322 eV

atom	x (Å)	y (Å)	z (Å)	Fx (eV/Å)	Fy (eV/Å)	Fz (eV/Å)
C1	-1.932	1.577	-1.565	0.612	0.611	-0.695
S2	-0.763	0.263	-1.415	-1.258	-0.403	-0.053
O3	0.543	0.813	-1.532	0.658	0.073	-0.107
O4	-1.205	-0.845	-2.233	0.385	0.446	0.187
C5	-1.049	-0.260	0.315	2.596	0.538	0.289
O6	-0.900	0.802	1.208	0.180	-0.290	-0.413
C7	-0.128	-1.453	0.490	-0.529	-1.469	-0.065
C8	1.149	-1.562	0.907	-0.347	1.745	0.230
C9	2.042	-0.439	1.321	-0.697	3.256	-0.162
O10	1.730	0.793	1.466	0.700	-3.768	-0.280
S11	3.718	-0.956	1.462	0.190	0.908	0.369
H12	-2.920	1.171	-1.477	-0.471	-0.162	0.026
H13	-1.771	2.013	-2.574	-0.130	-0.321	0.649
H14	-1.728	2.322	-0.797	-0.006	-0.122	-0.064
H15	-2.036	-0.594	0.317	-1.717	-0.491	0.148
H16	0.070	0.978	1.300	-0.386	-0.109	0.022
H17	-0.591	-2.436	0.199	0.424	1.195	0.196
H18	1.623	-2.512	0.924	0.167	-0.718	-0.022
H19	4.181	0.304	1.787	-0.370	-0.919	-0.254

COC(=O)C[C@H](Br)C(C)(C)C:

Energy above the relaxed shape: 0.329 eV

atom	x (Å)	y (Å)	z (Å)	Fx (eV/Å)	Fy (eV/Å)	Fz (eV/Å)
C1	-3.237	-1.791	2.536	-0.969	0.825	-0.889
O2	-1.971	-1.694	1.943	1.262	-0.164	-0.339
C3	-1.658	-0.503	1.396	0.161	-1.082	0.452
O4	-2.417	0.415	1.398	-0.449	0.957	-0.143
C5	-0.253	-0.481	0.847	0.048	-0.203	-0.194
C6	-0.223	0.241	-0.480	-0.992	1.808	-0.160
Br7	-1.208	-0.864	-1.785	0.043	-0.003	0.142
C8	1.135	0.672	-0.999	1.618	-1.928	-0.747
C9	1.021	1.354	-2.381	1.461	-0.735	0.296
C10	2.085	-0.604	-1.159	-1.946	0.319	-0.043
C11	1.788	1.636	0.006	0.691	-1.595	-0.112
H12	-4.008	-1.580	1.791	0.043	-0.033	0.096
H13	-3.358	-2.778	2.889	0.088	-1.001	0.375
H14	-3.355	-1.080	3.326	0.018	0.412	0.556
H15	0.386	0.025	1.578	-0.167	0.040	-0.084
H16	0.140	-1.485	0.703	-0.153	-0.085	0.229
H17	-0.855	1.180	-0.430	0.493	-1.113	0.108
H18	2.053	1.697	-2.659	-0.949	-0.167	0.096
H19	0.378	2.196	-2.287	-0.557	0.803	-0.194
H20	0.656	0.674	-3.166	0.100	0.290	0.416
H21	2.254	-1.104	-0.206	-0.028	0.027	0.010
H22	1.644	-1.330	-1.876	0.194	0.441	0.510
H23	3.017	-0.297	-1.553	1.052	0.395	-0.365
H24	2.754	1.974	-0.386	-0.273	0.022	0.042
H25	1.127	2.451	0.116	-0.537	1.175	0.545
H26	1.994	1.116	0.970	-0.253	0.599	-0.607

O=C(Cc1cccs1)SCCCO:

Energy above the relaxed shape: 0.161 eV

atom	x (Å)	y (Å)	z (Å)	Fx (eV/Å)	Fy (eV/Å)	Fz (eV/Å)
O1	-1.654	-0.148	-0.986	0.010	-0.030	-0.014
C2	-1.156	-1.048	-0.345	-0.008	0.017	-0.035
C3	-0.295	-2.116	-0.994	0.017	-0.005	-0.009
C4	1.081	-1.558	-1.217	-0.022	0.018	-0.020
C5	1.454	-0.588	-2.107	-0.025	-0.010	-0.004
C6	2.829	-0.249	-2.004	0.028	0.035	-0.024
C7	3.473	-0.964	-1.034	-0.001	-0.002	0.010
S8	2.409	-2.047	-0.245	0.001	0.000	0.007
S9	-1.292	-1.230	1.397	-0.049	0.074	-0.012
C10	-2.182	0.280	1.841	-1.386	0.528	-1.871
C11	-1.267	1.439	2.215	-0.080	0.033	-0.065
C12	-0.444	1.979	1.057	0.021	0.008	-0.032
O13	-1.251	2.508	0.024	0.013	0.018	0.021
H14	-0.256	-3.005	-0.366	-0.002	-0.006	-0.002
H15	-0.757	-2.374	-1.946	0.002	0.005	0.012
H16	0.761	-0.130	-2.798	0.014	-0.010	0.016
H17	3.319	0.489	-2.621	-0.015	-0.022	0.021
H18	4.509	-0.916	-0.747	0.005	-0.006	-0.003
H19	-2.884	0.556	0.909	1.545	-0.609	2.077
H20	-2.818	0.000	2.678	-0.060	0.014	-0.063
H21	-0.596	1.132	3.020	-0.001	-0.024	0.000
H22	-1.894	2.247	2.598	0.006	-0.011	-0.007
H23	0.227	1.205	0.670	-0.009	0.000	0.006
H24	0.179	2.797	1.417	-0.008	-0.005	-0.006
H25	-1.561	1.764	-0.504	0.004	-0.013	0.001

COC(=O)[C@H]1C[C@@H]1C(F)(F)F:

Energy above the relaxed shape: 4.826 eV

atom	x (Å)	y (Å)	z (Å)	Fx (eV/Å)	Fy (eV/Å)	Fz (eV/Å)
C1	0.158	3.289	-0.213	-2.198	3.645	-2.727
O2	-0.059	2.037	-0.689	0.225	-2.574	0.075
C3	0.328	1.119	0.194	-0.663	-1.875	2.952
O4	0.596	1.344	1.441	-0.743	-1.052	-5.602
C5	0.210	-0.298	-0.503	2.015	2.915	6.995
C6	1.124	-1.328	0.065	9.136	-0.101	-0.865
C7	-0.132	-1.369	0.439	-7.359	-4.722	-1.495
C8	-1.057	-2.629	0.051	-1.873	16.132	-8.516
F9	-1.076	-3.615	0.599	0.020	-11.301	6.889
F10	-0.855	-2.697	-1.238	2.508	-2.459	-3.223
F11	-2.435	-2.108	-0.213	0.525	-0.416	2.916
H12	1.079	3.319	0.203	2.858	0.650	1.216
H13	-0.571	3.594	0.498	-0.650	0.101	0.720
H14	0.042	3.980	-1.124	0.448	-0.871	1.447
H15	-0.100	-0.421	-1.401	-1.750	-0.114	-5.818
H16	1.434	-2.070	-0.679	0.338	0.380	0.430
H17	1.906	-0.996	0.869	-1.344	-0.629	-1.914
H18	-0.407	-1.169	1.324	-1.492	2.293	6.521

CC(C)[C@H]1C(=O)NC(=O)[C@@H]1C1CC1:

Energy above the relaxed shape: 6.181 eV

atom	x (Å)	y (Å)	z (Å)	Fx (eV/Å)	Fy (eV/Å)	Fz (eV/Å)
C1	0.236	0.197	2.512	7.819	0.209	5.618
C2	-0.823	0.366	1.669	-6.033	-4.021	0.530
C3	-1.496	-0.981	1.654	-0.871	-7.819	-1.400
C4	-0.598	0.724	0.347	2.128	4.302	-7.287
C5	-0.004	2.236	0.368	-5.486	0.588	2.717
O6	-0.671	3.163	0.926	2.921	-2.388	-2.022
N7	1.204	2.276	-0.202	-1.813	-2.197	-0.056
C8	1.650	1.075	-0.625	5.624	-2.805	-3.135
O9	2.825	0.835	-1.171	-5.255	1.468	2.689
C10	0.564	0.028	-0.493	-2.961	2.285	-2.021
C11	0.082	-0.357	-1.987	1.749	-2.977	4.620
C12	0.871	-1.412	-2.631	-0.181	0.274	-3.663
C13	-0.627	-1.643	-2.297	5.684	-1.424	7.759
H14	0.759	1.152	2.778	-0.635	-0.200	-0.041
H15	1.181	-0.323	2.056	-2.048	0.165	0.720
H16	0.026	-0.270	3.587	0.224	0.736	-2.582
H17	-1.659	0.873	2.089	-0.241	1.619	0.467
H18	-2.274	-1.264	0.896	-0.266	1.590	0.937
H19	-1.800	-1.630	2.679	1.072	2.333	-2.569
H20	-0.837	-2.043	0.911	-0.580	2.870	2.450
H21	-1.477	0.815	-0.424	1.035	-0.371	2.105
H22	1.670	3.073	-0.078	2.889	3.578	-0.017
H23	0.847	-0.807	-0.007	1.481	-2.776	1.347
H24	-0.211	0.468	-2.410	-1.372	4.282	-2.988
H25	1.716	-1.854	-2.085	-0.794	0.029	-0.328
H26	1.038	-1.250	-3.785	-0.005	-0.425	2.475
H27	-0.679	-2.330	-1.306	-0.279	1.529	-2.444
H28	-1.349	-1.801	-2.919	-3.807	-0.454	-3.879